Conformers (calculated, isolated molecules, atoms numbered as in the SMILES, hydrogens last, from a machine-learned potential, ±0.004 eV)

CS[C@H]1CC[C@H]1Oc1ccccc1:

conformer: shape | energy above the lowest (eV)
1: C1-S2-C3-C4 -175°; C5-C6-O7-C8 -171°; C6-O7-C8-C9 -7° | 0.000
2: C1-S2-C3-C4 77°; C5-C6-O7-C8 -177°; C6-O7-C8-C9 -6° | 0.025
3: C1-S2-C3-C4 73°; C5-C6-O7-C8 -72°; C6-O7-C8-C9 176° | 0.063
4: C1-S2-C3-C4 -49°; C5-C6-O7-C8 -74°; C6-O7-C8-C9 0° | 0.087

CS[C@H]1CC[C@@H]1S:

1: C1-S2-C3-C4 179°; C5-C6-S7-H17 -52° | 0.000
2: C1-S2-C3-C4 -54°; C5-C6-S7-H17 -176° | 0.032
3: C1-S2-C3-C4 178°; C5-C6-S7-H17 77° | 0.033
4: C1-S2-C3-C4 -59°; C5-C6-S7-H17 81° | 0.068
5: C1-S2-C3-C4 75°; C5-C6-S7-H17 82° | 0.075

17
CS[C@H]1CC[C@@H]1S conformer 1, 0.000 eV
C -0.328 1.657 -2.131
S -1.229 0.193 -1.584
C -0.544 0.018 0.059
C -1.096 -1.151 0.901
C 0.323 -1.343 1.485
C 0.868 -0.582 0.261
S 2.310 0.482 0.406
H -0.672 1.883 -3.137
H 0.742 1.473 -2.148
H -0.545 2.502 -1.482
H -0.632 0.963 0.599
H -1.907 -0.925 1.586
H -1.379 -1.987 0.263
H 0.684 -2.355 1.644
H 0.460 -0.761 2.396
H 1.091 -1.268 -0.557
H 1.854 1.201 1.439

17
CS[C@H]1CC[C@@H]1S conformer 2, 0.032 eV
C 1.616 -1.659 0.708
S 2.023 0.076 0.450
C 0.501 0.710 -0.247
C -0.179 0.094 -1.488
C -1.533 0.527 -0.878
C -0.841 0.572 0.499
S -1.376 1.873 1.620
H 0.798 -1.781 1.414
H 1.381 -2.160 -0.228
H 2.508 -2.116 1.131
H 0.698 1.769 -0.419
H 0.103 0.496 -2.457
H -0.085 -0.991 -1.503
H -2.382 -0.143 -0.983
H -1.813 1.528 -1.204
H -0.918 -0.397 0.990
H -0.500 1.602 2.595

17
CS[C@H]1CC[C@@H]1S conformer 3, 0.033 eV
C -1.571 1.939 1.134
S -1.476 1.282 -0.543
C -0.542 -0.210 -0.229
C -0.277 -1.116 -1.449
C 1.106 -1.443 -0.843
C 0.988 -0.149 -0.013
S 1.509 -0.120 1.714
H -0.580 2.152 1.525
H -2.086 1.239 1.790
H -2.144 2.862 1.082
H -1.014 -0.780 0.575
H -0.187 -0.523 -2.359
H -0.973 -1.933 -1.615
H 1.955 -1.523 -1.517
H 1.064 -2.318 -0.198
H 1.398 0.708 -0.544
H 2.827 -0.065 1.490

17
CS[C@H]1CC[C@@H]1S conformer 4, 0.068 eV
C 1.218 2.128 0.318
S 1.686 0.973 -0.980
C 0.609 -0.414 -0.632
C 0.616 -1.158 0.721
C -0.887 -1.440 0.500
C -0.916 -0.242 -0.472
S -1.852 -0.298 -2.008
H 1.886 2.980 0.218
H 1.353 1.697 1.308
H 0.194 2.475 0.196
H 0.808 -1.125 -1.437
H 1.293 -2.002 0.815
H 0.774 -0.472 1.552
H -1.045 -2.371 -0.041
H -1.550 -1.396 1.361
H -1.139 0.680 0.063
H -3.049 -0.013 -1.484